**Computed conformers (isolated molecules, atoms numbered as in the SMILES, hydrogens last, from a machine-learned potential, ±0.1 kcal/mol)**

C#C[C@H]1CC[C@@H](C(=O)O)C1=O

| conformer | shape | energy above the lowest (kcal/mol) |
| --- | --- | --- |
| 1 | C5-C6-C7-O8 -21°; C6-C7-O9-H19 -11°; hydrogen bond O9-H···O11 1.88 Å | 0.00 |
| 2 | C5-C6-C7-O8 -18°; C6-C7-O9-H19 -12°; hydrogen bond O9-H···O11 1.90 Å | 0.09 |
| 3 | C5-C6-C7-O8 20°; C6-C7-O9-H19 -176° | 0.57 |
| 4 | C5-C6-C7-O8 -125°; C6-C7-O9-H19 178° | 1.39 |
| 5 | C5-C6-C7-O8 -124°; C6-C7-O9-H19 179° | 1.52 |

C#C[C@H]1CC[C@@H](C(N)=O)C1=O

| conformer | shape | energy above the lowest (kcal/mol) |
| --- | --- | --- |
| 1 | C5-C6-C7-N8 173°; C6-C7-N8-H19 -173°; hydrogen bond N8-H···O11 2.17 Å | 0.00 |
| 2 | C5-C6-C7-N8 170°; C6-C7-N8-H19 -20°; hydrogen bond N8-H···O11 2.10 Å | 0.35 |